Computed conformers (gas phase, atoms numbered as in the SMILES, hydrogens last, machine-learned potential, ±0.1 kcal/mol)

**COC(=O)c1ccc(C)cc1C[C@@H]1C[C@](O)(C(=O)OC)[C@@H]1SC**

conformer: shape, ΔE (kcal/mol)
1: C1-O2-C3-O4 -1°; O2-C3-C5-C6 160°; C10-C11-C12-C13 105°; C11-C12-C13-C14 -67°; C14-C15-O16-H38 -167°, 0.00
2: C1-O2-C3-O4 2°; O2-C3-C5-C6 -159°; C10-C11-C12-C13 -112°; C11-C12-C13-C14 -165°; C14-C15-O16-H38 -152°; hydrogen bond O16-H···O18 2.07 Å, 0.38
3: C1-O2-C3-O4 0°; O2-C3-C5-C6 2°; C10-C11-C12-C13 98°; C11-C12-C13-C14 -59°; C14-C15-O16-H38 -178°, 2.03
4: C1-O2-C3-O4 -1°; O2-C3-C5-C6 -10°; C10-C11-C12-C13 -99°; C11-C12-C13-C14 -172°; C14-C15-O16-H38 177°, 2.30
5: C1-O2-C3-O4 0°; O2-C3-C5-C6 -3°; C10-C11-C12-C13 -102°; C11-C12-C13-C14 -172°; C14-C15-O16-H38 177°, 2.34

**CO[C@@H]1[C@H](N)CC[C@@H]1S**

1: C1-O2-C3-C4 -167°; C3-C4-N5-H15 177°; C7-C8-S9-H22 -62°, 0.00
2: C1-O2-C3-C4 -116°; C3-C4-N5-H15 177°; C7-C8-S9-H22 -66°, 0.05
3: C1-O2-C3-C4 -134°; C3-C4-N5-H15 69°; C7-C8-S9-H22 -60°, 0.09
4: C1-O2-C3-C4 -71°; C3-C4-N5-H15 66°; C7-C8-S9-H22 -163°, 1.65
5: C1-O2-C3-C4 -95°; C3-C4-N5-H15 -161°; C7-C8-S9-H22 -69°, 1.69

**CO[C@H]1[C@H](N)CC[C@@H]1S**

1: C1-O2-C3-C4 169°; C3-C4-N5-H15 61°; C7-C8-S9-H22 65°, 0.00
2: C1-O2-C3-C4 169°; C3-C4-N5-H15 60°; C7-C8-S9-H22 62°, 0.03
3: C1-O2-C3-C4 170°; C3-C4-N5-H15 59°; C7-C8-S9-H22 -170°, 0.41
4: C1-O2-C3-C4 163°; C3-C4-N5-H15 -73°; C7-C8-S9-H22 59°, 1.27
5: C1-O2-C3-C4 -68°; C3-C4-N5-H15 58°; C7-C8-S9-H22 -159°, 1.86

**OCSCc1nnsc1O**

1: H11-O1-C2-S3 51°; O1-C2-S3-C4 57°; C2-S3-C4-C5 54°; S3-C4-C5-N6 89°; S8-C9-O10-H16 -152°; hydrogen bond O10-H···O1 1.78 Å, 0.00
2: H11-O1-C2-S3 -57°; O1-C2-S3-C4 -69°; C2-S3-C4-C5 93°; S3-C4-C5-N6 95°; S8-C9-O10-H16 -140°; hydrogen bond O10-H···O1 1.73 Å, 0.66
3: H11-O1-C2-S3 85°; O1-C2-S3-C4 -54°; C2-S3-C4-C5 -52°; S3-C4-C5-N6 118°; S8-C9-O10-H16 -152°, 2.42
4: H11-O1-C2-S3 167°; O1-C2-S3-C4 -68°; C2-S3-C4-C5 116°; S3-C4-C5-N6 113°; S8-C9-O10-H16 -169°; hydrogen bond O10-H···O1 1.77 Å, 2.76
5: H11-O1-C2-S3 66°; O1-C2-S3-C4 75°; C2-S3-C4-C5 -65°; S3-C4-C5-N6 145°; S8-C9-O10-H16 -167°, 3.68

**C=C/C=C(/C)C(=O)CC(=O)O**

1: C1-C2-C3-C4 -180°; C3-C4-C6-O7 23°; C4-C6-C8-C9 169°; C6-C8-C9-O10 -168°; C8-C9-O11-H21 -5°; hydrogen bond O11-H···O7 1.71 Å, 0.00
2: C1-C2-C3-C4 -179°; C3-C4-C6-O7 10°; C4-C6-C8-C9 -177°; C6-C8-C9-O10 176°; C8-C9-O11-H21 2°; hydrogen bond O11-H···O7 1.70 Å, 0.06
3: C1-C2-C3-C4 -179°; C3-C4-C6-O7 -36°; C4-C6-C8-C9 -60°; C6-C8-C9-O10 115°; C8-C9-O11-H21 179°, 0.64
4: C1-C2-C3-C4 -178°; C3-C4-C6-O7 -158°; C4-C6-C8-C9 149°; C6-C8-C9-O10 -155°; C8-C9-O11-H21 -8°; hydrogen bond O11-H···O7 1.72 Å, 0.74
5: C1-C2-C3-C4 177°; C3-C4-C6-O7 123°; C4-C6-C8-C9 -73°; C6-C8-C9-O10 2°; C8-C9-O11-H21 180°, 1.67

**C=C/C=C(\C)C(=O)CC(=O)O**

1: C1-C2-C3-C4 180°; C3-C4-C6-O7 179°; C4-C6-C8-C9 180°; C6-C8-C9-O10 -180°; C8-C9-O11-H21 0°; hydrogen bond O11-H···O7 1.69 Å, 0.00
2: C1-C2-C3-C4 -179°; C3-C4-C6-O7 175°; C4-C6-C8-C9 -65°; C6-C8-C9-O10 124°; C8-C9-O11-H21 180°, 0.45
3: C1-C2-C3-C4 179°; C3-C4-C6-O7 -179°; C4-C6-C8-C9 -180°; C6-C8-C9-O10 97°; C8-C9-O11-H21 177°, 0.97
4: C1-C2-C3-C4 179°; C3-C4-C6-O7 -177°; C4-C6-C8-C9 72°; C6-C8-C9-O10 16°; C8-C9-O11-H21 -177°, 1.16
5: C1-C2-C3-C4 179°; C3-C4-C6-O7 174°; C4-C6-C8-C9 97°; C6-C8-C9-O10 135°; C8-C9-O11-H21 -180°, 2.23